Calculated dissociation curves of NC/C(F)=N/O and CC#N, H···N (gas phase, molecules kept rigid in the shapes that they have in contact, zero with the same shapes far apart, machine-learned potential, ±0.1 kcal/mol):

distance (Å)	interaction energy (kcal/mol)
1.54	-2.2
1.74	-5.9
1.94	-6.7
2.14	-6.2
2.34	-5.4
2.64	-4.1
2.94	-3.1
3.44	-2.0
3.94	-1.3
4.94	-0.7
5.94	-0.4
7.94	-0.2